Vibrations (calculated, gas phase, harmonic)

**FC(F)(F)O[C@H]1N[C@H]1c1ccncc1, C8H7F3N2O**

Vibrational wavenumbers, cm⁻¹: 34, 40, 46, 110, 151, 217, 230, 375, 385, 388, 427, 441, 487, 562, 599, 622, 676, 676, 705, 755, 782, 834, 854, 891, 902, 941, 979, 982, 1006, 1008, 1057, 1090, 1105, 1126, 1173, 1198, 1223, 1234, 1243, 1256, 1263, 1284, 1320, 1361, 1418, 1442, 1477, 1536, 1613, 1652, 3148, 3172, 3175, 3177, 3190, 3220, 3555
Zero-point energy: 4.080 eV
Entropy at 298.15 K (vibrations below 60 cm^-1 counted as 60): 446.3 J/(mol K)
Rotational constants (GHz): 1.176, 0.492, 0.429

**CC(=O)/C(=C/N)C1CC1, C7H11NO**

Vibrational wavenumbers, cm⁻¹: 63, 88, 141, 178, 187, 207, 281, 327, 350, 408, 437, 517, 572, 607, 640, 713, 811, 834, 906, 935, 971, 984, 1038, 1044, 1057, 1089, 1119, 1138, 1142, 1211, 1223, 1294, 1324, 1340, 1396, 1438, 1470, 1471, 1486, 1512, 1625, 1669, 1736, 3049, 3120, 3122, 3138, 3149, 3161, 3197, 3227, 3243, 3605, 3734
Zero-point energy: 4.632 eV
Entropy at 298.15 K (vibrations below 60 cm^-1 counted as 60): 404.2 J/(mol K)
Rotational constants (GHz): 2.016, 1.507, 0.920